# Calculated bond dissociation enthalpy by substituent (isolated molecules, 298.15 K, from a machine-learned potential, ±0.5 kcal/mol)

substituent: molecule; product; bond dissociation enthalpy (kcal/mol)
tert-butyl: CC(C)(C)c1cccc2ccc(C#N)cc12; CC(C)(C)c1cccc2[c]cc(C#N)cc12 + [H]; 113.4
mercapto: N#Cc1ccc2cccc(S)c2c1; N#Cc1c[c]c2cccc(S)c2c1 + [H]; 113.4
aminomethyl: N#Cc1ccc2cccc(CN)c2c1; N#Cc1c[c]c2cccc(CN)c2c1 + [H]; 113.5
ethyl: CCc1cccc2ccc(C#N)cc12; CCc1cccc2[c]cc(C#N)cc12 + [H]; 113.5
methyl: Cc1cccc2ccc(C#N)cc12; Cc1cccc2[c]cc(C#N)cc12 + [H]; 113.5
dimethylamino: CN(C)c1cccc2ccc(C#N)cc12; CN(C)c1cccc2[c]cc(C#N)cc12 + [H]; 113.5
phenyl: N#Cc1ccc2cccc(-c3ccccc3)c2c1; N#Cc1c[c]c2cccc(-c3ccccc3)c2c1 + [H]; 113.5
acetyl: CC(=O)c1cccc2ccc(C#N)cc12; CC(=O)c1cccc2[c]cc(C#N)cc12 + [H]; 113.6
methylthio: CSc1cccc2ccc(C#N)cc12; CSc1cccc2[c]cc(C#N)cc12 + [H]; 113.6
H: N#Cc1ccc2ccccc2c1; N#Cc1c[c]c2ccccc2c1 + [H]; 113.6
carbamoyl: N#Cc1ccc2cccc(C(N)=O)c2c1; N#Cc1c[c]c2cccc(C(N)=O)c2c1 + [H]; 113.7
methoxycarbonyl: COC(=O)c1cccc2ccc(C#N)cc12; COC(=O)c1cccc2[c]cc(C#N)cc12 + [H]; 113.7
formyl: N#Cc1ccc2cccc(C=O)c2c1; N#Cc1c[c]c2cccc(C=O)c2c1 + [H]; 113.7
methoxy: COc1cccc2ccc(C#N)cc12; COc1cccc2[c]cc(C#N)cc12 + [H]; 113.7
hydroxy: N#Cc1ccc2cccc(O)c2c1; N#Cc1c[c]c2cccc(O)c2c1 + [H]; 113.7
bromo: N#Cc1ccc2cccc(Br)c2c1; N#Cc1c[c]c2cccc(Br)c2c1 + [H]; 113.8
methylsulfonyl: CS(=O)(=O)c1cccc2ccc(C#N)cc12; CS(=O)(=O)c1cccc2[c]cc(C#N)cc12 + [H]; 113.8
acetoxy: CC(=O)Oc1cccc2ccc(C#N)cc12; CC(=O)Oc1cccc2[c]cc(C#N)cc12 + [H]; 113.8
trifluoromethyl: N#Cc1ccc2cccc(C(F)(F)F)c2c1; N#Cc1c[c]c2cccc(C(F)(F)F)c2c1 + [H]; 113.9
nitro: N#Cc1ccc2cccc([N+](=O)[O-])c2c1; N#Cc1c[c]c2cccc([N+](=O)[O-])c2c1 + [H]; 114.0

hydroxy: OCc1ncccc1O; OCc1n[c]ccc1O + [H]; 107.8
acetyl: CC(=O)c1cccnc1CO; CC(=O)c1cc[c]nc1CO + [H]; 108.1
formyl: O=Cc1cccnc1CO; O=Cc1cc[c]nc1CO + [H]; 108.4
H: OCc1ccccn1; OCc1ccc[c]n1 + [H]; 108.4
acetamido: CC(=O)Nc1cccnc1CO; CC(=O)Nc1cc[c]nc1CO + [H]; 108.5
2-oxopropyl: CC(=O)Cc1cccnc1CO; CC(=O)Cc1cc[c]nc1CO + [H]; 108.7
nitro: O=[N+]([O-])c1cccnc1CO; O=[N+]([O-])c1cc[c]nc1CO + [H]; 108.8
hydroxymethyl: OCc1cccnc1CO; OCc1cc[c]nc1CO + [H]; 108.9
amino: Nc1cccnc1CO; Nc1cc[c]nc1CO + [H]; 109.0
chloro: OCc1ncccc1Cl; OCc1n[c]ccc1Cl + [H]; 109.2

silyl: CC(C=O)C[SiH3]; C[C](C=O)C[SiH3] + [H]; 83.0
methylthio: CSCC(C)C=O; CSC[C](C)C=O + [H]; 84.2
carbamoyl: CC(C=O)CC(N)=O; C[C](C=O)CC(N)=O + [H]; 84.9
carboxymethyl: CC(C=O)CCC(=O)O; C[C](C=O)CCC(=O)O + [H]; 85.3
hydroxymethyl: CC(C=O)CCO; C[C](C=O)CCO + [H]; 85.6
H: CC(C)C=O; C[C](C)C=O + [H]; 85.7
4-cyanophenyl: CC(C=O)Cc1ccc(C#N)cc1; C[C](C=O)Cc1ccc(C#N)cc1 + [H]; 85.9
methoxymethyl: COCCC(C)C=O; COCC[C](C)C=O + [H]; 86.0
bromo: CC(C=O)CBr; C[C](C=O)CBr + [H]; 86.0
vinyl: C=CCC(C)C=O; C=CC[C](C)C=O + [H]; 86.3
fluoromethyl: CC(C=O)CCF; C[C](C=O)CCF + [H]; 86.4
acetyl: CC(=O)CC(C)C=O; C[C](C=O)CC(C)=O + [H]; 86.7
cyanomethyl: CC(C=O)CCC#N; C[C](C=O)CCC#N + [H]; 86.8
2-oxopropyl: CC(=O)CCC(C)C=O; C[C](C=O)CCC(C)=O + [H]; 86.9
hydroxy: CC(C=O)CO; C[C](C=O)CO + [H]; 88.1
nitro: CC(C=O)C[N+](=O)[O-]; C[C](C=O)C[N+](=O)[O-] + [H]; 88.6
fluoro: CC(C=O)CF; C[C](C=O)CF + [H]; 88.7